Reaction enthalpies from bond strengths (computed, isolated molecules, 298.15 K, bond dissociation enthalpies in kcal/mol, from a machine-learned potential, ±0.5 kcal/mol)

CS(=O)(=O)C(N)C(=O)NCN + CCl (chloromethane) -> C (methane) + CS(=O)(=O)C(N)C(=O)NC(N)Cl
Broken: H-C in CS(=O)(=O)C(N)C(=O)NCN 94.6, C-Cl in CCl (chloromethane) 83.6
Formed: H-C in C (methane) 104.7, C-Cl in CS(=O)(=O)C(N)C(=O)NC(N)Cl 79.9
ΔH = 178.2 - 184.6 = -6.4 kcal/mol

NCN1CCC(F)C1 + N (ammonia) -> NCN + FC1CCNC1
Broken: C-N in NCN1CCC(F)C1 73.4, N-H in N (ammonia) 107.2
Formed: C-N in NCN 81.9, N-H in FC1CCNC1 91.7
ΔH = 180.6 - 173.6 = 7.0 kcal/mol